Conformers of O=C(N[C@H]1CCC[C@@H]2NSC[C@H]21)c1ccc2cnccc2c1, calculated (isolated molecules, atoms numbered as in the SMILES, hydrogens last, from a machine-learned potential, ±0.4 kJ/mol)

conformer	shape	energy above the lowest (kJ/mol)
1	O1-C2-N3-C4 3°; C2-N3-C4-C5 137°; O1-C2-C13-C14 -28°; N3 on C4 axial; N9 on C8 equatorial; C11 on C12 equatorial	0.0
2	O1-C2-N3-C4 2°; C2-N3-C4-C5 78°; O1-C2-C13-C14 -26°; N3 on C4 axial; N9 on C8 equatorial; C11 on C12 equatorial	0.7
3	O1-C2-N3-C4 4°; C2-N3-C4-C5 143°; O1-C2-C13-C14 -27°; N3 on C4 axial; N9 on C8 equatorial; C11 on C12 equatorial	15.3
4	O1-C2-N3-C4 154°; C2-N3-C4-C5 150°; O1-C2-C13-C14 -45°; N3 on C4 axial; N9 on C8 equatorial; C11 on C12 equatorial	19.5
5	O1-C2-N3-C4 2°; C2-N3-C4-C5 142°; O1-C2-C13-C14 156°	23.5